Reaction enthalpies from bond strengths, computed (isolated molecules, 298.15 K, bond dissociation enthalpies in kJ/mol, ±2 kJ/mol):

CCCC(CC(C)=O)=NC + F (hydrogen fluoride) -> CCF + CN=C(C)CC(C)=O
Broken: C-C in CCCC(CC(C)=O)=NC 330.6, F-H in F (hydrogen fluoride) 570.3
Formed: C-F in CCF 473.2, C-H in CN=C(C)CC(C)=O 386.6
ΔH = 900.9 - 859.8 = 41.1 kJ/mol